Bonds broken and formed (calculated, isolated molecules, 298.15 K, bond dissociation enthalpies in kJ/mol, from a machine-learned potential, ±3 kJ/mol)

C#Cc1cccc(C(=O)NCCC)c1 + OO -> C#Cc1cccc(C(=O)NCCCO)c1 + O; broken C-H in C#Cc1cccc(C(=O)NCCC)c1 424.1, O-O in OO 209.5; formed C-O in C#Cc1cccc(C(=O)NCCCO)c1 398.3, H-O in O 496.4; ΔH 633.6 - 894.7 = -261.1 kJ/mol